Computed deprotonation enthalpies of COc1cc(CN)ccn1 (isolated molecules, 298.15 K, ±0.5 kcal/mol):

ion formed: atom; deprotonation enthalpy (kcal/mol)
COc1cc(C[NH-])ccn1: N; 386.1